Computed tautomeric equilibria (gas phase, 298.15 K, ±2 kJ/mol):

| tautomer A | tautomer B | ΔH (A to B) (kJ/mol) | ΔG (A to B) (kJ/mol) |
| --- | --- | --- | --- |
| COC(=O)C1CCCC(Br)O1 | COC(O)=C1CCCC(Br)O1 | 97 | 97 |
| COC(=O)C1CCCC(C#N)O1 | COC(O)=C1CCCC(C#N)O1 | 97 | 97 |
| COC(=O)C1CCCC(C(=O)OC)O1 | COC(O)=C1CCCC(=C(O)OC)O1 | 212 | 208 |
| COC(=O)C1CCCC(C(=O)OC)O1 | COC(=O)C1CCCC(=C(O)OC)O1 | 112 | 113 |